## Reaction enthalpies from bond strengths, computed (isolated molecules, 298.15 K, bond dissociation enthalpies in kJ/mol, ±2 kJ/mol)

NCCNc1cccc(S)c1 + [H][H] (hydrogen) → NCCN + Sc1ccccc1 (thiophenol)
Broken: N-C in NCCNc1cccc(S)c1 425.3, H-H in [H][H] (hydrogen) 435.4
Formed: N-H in NCCN 415.8, C-H in Sc1ccccc1 (thiophenol) 471.0
ΔH = 860.7 - 886.8 = -26.1 kJ/mol

C=COCC(=C)N + Br (hydrogen bromide) → C=COCBr + C=CN
Broken: C-C in C=COCC(=C)N 408.9, Br-H in Br (hydrogen bromide) 364.7
Formed: C-Br in C=COCBr 286.7, C-H in C=CN 448.1
ΔH = 773.6 - 734.8 = 38.8 kJ/mol